**Calculated geometry and vibrations of CC(C)/C=C\C=N\B(O)O, C6H12BNO2 (isolated molecules, Å, at the energy minimum)**

Frequencies (harmonic, cm-1): 19, 28, 74, 108, 143, 199, 230, 250, 260, 301, 366, 378, 451, 481, 534, 540, 596, 636, 706, 805, 838, 879, 933, 948, 977, 1000, 1022, 1033, 1038, 1077, 1134, 1197, 1198, 1269, 1331, 1344, 1374, 1397, 1402, 1419, 1434, 1454, 1494, 1497, 1510, 1517, 1668, 1697, 3030, 3032, 3038, 3072, 3103, 3111, 3119, 3121, 3126, 3182, 3867, 3875
Zero-point energy: 115.6 kcal/mol
Entropy at 298.15 K (vibrations below 60 cm^-1 counted as 60): 447.0 J/(mol K)
Rotational constants (GHz): 2.928, 0.472, 0.452

22
C6H12BNO2
C 0.745 -1.072 -0.585
H 2.400 -4.299 -0.858
C -1.410 2.537 -0.185
H -1.721 1.850 2.446
H -1.443 2.319 -1.252
H -1.221 0.494 0.418
H 2.385 0.310 -0.698
C 1.347 0.241 -0.400
H -0.162 2.660 2.289
C -0.700 1.732 2.085
H -0.828 -4.330 -1.686
H 1.300 2.234 0.192
O -0.543 -3.421 -1.579
B 0.771 -3.343 -1.226
C 0.723 1.317 0.105
C -0.692 1.432 0.586
H -0.222 0.934 2.650
N 1.424 -2.054 -1.042
H -0.897 3.491 -0.050
O 1.485 -4.495 -1.069
H -0.309 -1.187 -0.316
H -2.432 2.654 0.175